## Conformers of C1CC[C@@H]2CNCOC[C@@H]2C1, calculated (gas phase, atoms numbered as in the SMILES, hydrogens last, ±0.4 kJ/mol)

conformer,shape,relative energy (kJ/mol)
1,C5 on C4 equatorial; C9 on C10 axial,0.00
2,C5 on C4 equatorial; C9 on C10 axial,4.91
3,C5 on C4 equatorial; C9 on C10 axial,9.79
4,differs in other angles,21.16
5,differs in other angles,22.62